Calculated positions (pm), relaxed positions (pm), forces (nN, ±0.014) and work on the way back, half of force times distance (zJ), distorted molecules. Atoms in the order of the SMILES, hydrogens last

# CC#C/C=C/c1cccc([SiH3])c1

Positions:
C1 81.3 256.4 -517.0
C2 54.0 183.5 -411.1
C3 14.8 101.4 -320.9
C4 -2.9 19.1 -195.7
C5 -0.6 38.2 -74.0
C6 -24.1 -59.3 44.5
C7 -72.5 -166.6 11.1
C8 -101.6 -255.1 127.4
C9 -72.0 -185.7 261.8
C10 -16.5 -78.3 278.6
Si11 13.4 -4.2 444.6
C12 14.3 4.0 167.7
H13 2.9 344.5 -521.9
H14 189.6 309.3 -501.6
H15 74.6 211.0 -609.1
H16 -56.2 -78.0 -241.2
H17 79.0 143.1 -54.1
H18 -118.0 -223.0 -74.8
H19 -159.7 -339.1 117.0
H20 -81.8 -266.6 351.8
H21 54.0 -112.7 558.0
H22 -81.2 51.4 504.9
H23 134.0 73.3 421.7
H24 49.7 98.2 154.2

Relaxed positions:
C1 81.6 256.2 -516.9
C2 47.8 168.1 -405.7
C3 20.1 95.8 -312.8
C4 -14.1 8.9 -205.6
C5 15.8 35.4 -77.2
C6 -16.5 -48.7 38.1
C7 -76.1 -174.8 26.7
C8 -104.4 -249.9 139.9
C9 -73.9 -200.6 266.5
C10 -14.1 -75.1 281.4
Si11 25.1 -6.7 450.3
C12 13.9 -1.3 166.0
H13 13.5 341.1 -520.8
H14 182.9 294.4 -506.4
H15 74.8 203.1 -611.7
H16 -66.9 -81.8 -232.1
H17 67.7 127.9 -55.1
H18 -99.7 -215.4 -70.6
H19 -149.8 -347.4 129.5
H20 -96.0 -261.0 353.6
H21 63.1 -116.9 540.9
H22 -91.7 62.8 508.1
H23 136.3 89.7 439.3
H24 61.0 95.9 174.7

Forces:
C1 3.289 12.432 -3.992
C2 -5.077 -12.305 14.056
C3 3.758 4.813 -1.350
C4 -4.997 -5.181 -18.209
C5 7.153 6.972 12.727
C6 8.470 21.308 -1.669
C7 -10.150 -22.279 2.583
C8 3.492 10.086 2.363
C9 -8.745 -24.942 -3.451
C10 7.601 17.394 2.557
Si11 9.713 -7.597 -1.428
C12 -3.949 -8.356 -2.425
H13 2.512 -2.047 -0.035
H14 -3.896 -1.776 -1.148
H15 0.305 -1.937 -3.248
H16 1.772 2.476 2.316
H17 -4.466 -4.441 0.158
H18 1.907 3.012 -0.109
H19 -1.407 -3.240 0.152
H20 -0.326 3.581 -3.037
H21 -0.565 1.475 -2.361
H22 -8.493 5.558 4.386
H23 0.333 1.083 0.279
H24 1.769 3.915 0.892

Work:
C1 -1
C2 148
C3 -9
C4 145
C5 29
C6 150
C7 130
C8 36
C9 186
C10 41
Si11 62
C12 25
H13 17
H14 29
H15 12
H16 -4
H17 59
H18 29
H19 7
H20 10
H21 15
H22 83
H23 12
H24 15

Sum of the work: 1225 zJ. Energy above the relaxed shape: 1239 zJ

# C[S@@](=O)/C=C/C=N\[N+](=O)[O-]

Positions:
C1 5.1 231.0 188.3
S2 -128.3 153.1 95.7
O3 -123.6 207.0 -41.6
C4 -53.8 -7.9 90.8
C5 -22.1 -61.5 -27.4
C6 32.8 -195.8 -35.2
N7 72.7 -258.5 -139.5
N8 38.9 -194.2 -253.3
O9 155.8 -118.2 -294.0
O10 -46.9 -193.6 -318.7
H11 15.7 182.2 285.0
H12 -23.8 334.9 201.9
H13 96.3 223.9 129.7
H14 -43.5 -60.2 185.2
H15 -37.7 -2.7 -117.4
H16 42.8 -252.2 56.9

Relaxed positions:
C1 5.1 231.0 188.3
S2 -128.3 153.1 95.7
O3 -123.6 207.0 -41.6
C4 -53.8 -7.9 90.8
C5 -22.1 -61.5 -27.4
C6 32.8 -195.8 -35.2
N7 72.7 -258.5 -139.5
N8 58.4 -181.6 -260.1
O9 155.8 -118.2 -294.0
O10 -46.9 -193.6 -318.7
H11 15.7 182.2 285.0
H12 -23.8 334.9 201.9
H13 96.3 223.9 129.7
H14 -43.5 -60.2 185.2
H15 -37.7 -2.7 -117.4
H16 42.8 -252.2 56.9

Forces:
C1 -0.022 0.006 -0.004
S2 0.059 0.026 -0.053
O3 -0.046 -0.011 0.043
C4 -0.003 -0.024 0.076
C5 -0.300 -0.224 -0.305
C6 -0.144 -0.025 1.329
N7 -2.521 -2.392 1.746
N8 25.884 8.981 3.450
O9 -5.610 -4.077 2.999
O10 -17.983 -2.530 -9.443
H11 0.005 -0.018 0.021
H12 -0.012 0.009 -0.003
H13 0.019 -0.013 -0.015
H14 0.026 0.006 0.027
H15 0.102 0.013 0.036
H16 0.549 0.276 0.096

Work:
C1 0
S2 0
O3 0
C4 0
C5 0
C6 0
N7 0
N8 297
O9 0
O10 0
H11 0
H12 0
H13 0
H14 0
H15 0
H16 0

Sum of the work: 297 zJ. Energy above the relaxed shape: 328 zJ

# CC(=O)[C@H]1CC[C@@H](C2CC2)CC1

Positions:
C1 -160.7 4.6 -367.7
C2 -145.5 44.0 -224.1
O3 -187.9 147.2 -207.3
C4 -101.2 -61.3 -140.6
C5 58.2 -64.8 -135.4
C6 107.8 36.2 -28.4
C7 72.4 -18.6 109.4
C8 79.3 85.4 202.2
C9 100.8 47.3 347.7
C10 204.9 133.7 269.0
C11 -44.5 -111.6 119.7
C12 -151.0 -43.6 -3.5
H13 -171.5 88.7 -433.6
H14 -241.0 -64.9 -395.0
H15 -73.3 -43.7 -404.6
H16 -120.7 -164.2 -178.9
H17 85.5 -26.7 -246.6
H18 94.3 -170.6 -133.9
H19 50.8 131.4 -62.0
H20 215.3 58.7 -39.6
H21 158.9 -90.3 128.2
H22 2.1 155.8 188.9
H23 137.6 -47.5 370.9
H24 50.8 102.0 419.3
H25 296.0 69.5 234.4
H26 208.2 240.1 299.8
H27 -87.7 -114.0 210.7
H28 -23.7 -220.2 76.5
H29 -251.3 -107.8 13.5
H30 -181.0 71.2 22.3

Relaxed positions:
C1 -159.4 -0.7 -379.6
C2 -149.4 36.8 -233.9
O3 -179.1 147.7 -194.9
C4 -96.6 -70.6 -140.4
C5 58.3 -63.2 -142.8
C6 107.5 30.4 -33.4
C7 78.5 -27.9 105.8
C8 73.2 81.8 208.9
C9 108.5 51.6 351.6
C10 201.3 134.8 266.5
C11 -51.5 -110.6 104.0
C12 -150.1 -54.3 2.3
H13 -174.3 88.0 -440.4
H14 -244.5 -67.9 -392.3
H15 -70.6 -54.7 -412.2
H16 -126.7 -167.5 -181.2
H17 93.4 -30.7 -240.9
H18 99.3 -163.2 -126.8
H19 56.6 126.7 -43.8
H20 214.2 50.1 -43.9
H21 161.0 -94.5 133.3
H22 -5.7 154.6 193.5
H23 139.1 -49.5 374.7
H24 53.7 101.5 429.9
H25 293.1 88.4 233.2
H26 208.8 240.3 288.0
H27 -95.3 -111.3 203.8
H28 -29.5 -214.6 78.7
H29 -247.3 -103.1 11.0
H30 -166.5 51.8 21.3

Forces:
C1 0.857 -1.964 -3.302
C2 0.185 -10.010 -9.830
O3 -4.002 13.956 6.739
C4 4.914 -4.406 4.269
C5 0.521 2.017 -5.346
C6 -2.057 -0.022 -3.918
C7 5.571 -5.622 -3.155
C8 -0.305 2.306 6.350
C9 2.521 2.577 -3.528
C10 0.710 -2.573 -0.652
C11 -1.372 0.244 -11.772
C12 -4.896 -1.456 8.193
H13 -0.398 1.078 0.217
H14 -0.123 0.126 1.189
H15 1.505 -1.196 -0.447
H16 -0.967 1.694 -0.167
H17 -0.011 -1.285 3.895
H18 -0.283 1.513 0.824
H19 1.375 -1.826 1.847
H20 -0.817 -0.293 0.424
H21 -0.530 1.392 0.174
H22 -1.216 1.753 -0.094
H23 0.141 -2.241 0.513
H24 -1.699 1.114 2.363
H25 -2.248 3.037 1.408
H26 0.852 -1.547 -0.850
H27 -2.414 -0.158 4.594
H28 -0.444 3.586 1.817
H29 3.074 2.660 -0.825
H30 1.558 -4.458 -0.935

Work:
C1 25
C2 84
O3 28
C4 32
C5 21
C6 10
C7 49
C8 18
C9 8
C10 -2
C11 97
C12 29
H13 -1
H14 2
H15 10
H16 0
H17 14
H18 8
H19 25
H20 1
H21 -3
H22 3
H23 3
H24 10
H25 31
H26 5
H27 -7
H28 13
H29 13
H30 55

Sum of the work: 584 zJ. Energy above the relaxed shape: 609 zJ

# C=C[C@@H](CCl)C[C@@H](C#N)C=C

Positions:
C1 128.1 -114.0 -227.1
C2 20.0 -76.5 -166.6
C3 6.7 59.1 -120.2
C4 -91.9 140.9 -206.1
Cl5 -116.6 304.4 -157.9
C6 -68.0 50.3 27.7
C7 19.6 -31.8 124.5
C8 157.7 36.6 125.9
N9 264.0 72.6 130.9
C10 -23.5 -34.9 257.7
C11 -62.4 -146.3 312.8
H12 150.1 -222.4 -255.9
H13 228.4 -62.4 -200.0
H14 -63.2 -119.3 -197.4
H15 81.3 111.5 -104.1
H16 -189.8 101.8 -214.8
H17 -48.8 150.1 -320.1
H18 -167.8 11.3 20.8
H19 -88.5 157.7 70.7
H20 37.5 -127.7 101.9
H21 -36.9 75.9 308.4
H22 -63.1 -230.4 270.0
H23 -119.3 -140.1 424.9

Relaxed positions:
C1 136.0 -119.8 -213.6
C2 18.0 -69.4 -177.8
C3 -0.8 66.1 -115.9
C4 -91.8 147.9 -206.7
Cl5 -112.4 315.6 -148.9
C6 -58.9 54.5 25.0
C7 30.4 -25.0 121.6
C8 164.7 34.7 126.1
N9 269.4 83.8 127.6
C10 -29.4 -29.7 259.5
C11 -71.9 -141.9 316.9
H12 144.0 -218.2 -257.5
H13 227.4 -63.8 -199.3
H14 -72.1 -128.5 -192.3
H15 96.1 116.3 -110.5
H16 -191.3 104.1 -212.3
H17 -50.0 154.4 -306.7
H18 -155.8 4.0 21.2
H19 -75.6 154.2 65.8
H20 42.4 -126.8 84.2
H21 -39.1 65.4 310.6
H22 -62.2 -237.6 267.4
H23 -116.9 -140.8 415.1

Forces:
C1 9.384 -4.246 1.186
C2 2.695 4.122 -1.140
C3 -16.383 -4.012 3.355
C4 3.684 -0.711 -6.022
Cl5 0.111 2.193 1.173
C6 1.442 2.953 -0.505
C7 3.639 7.976 -2.837
C8 -7.722 -4.075 -0.567
N9 6.323 2.604 0.219
C10 -2.815 6.981 5.541
C11 -4.428 9.019 12.633
H12 -1.351 2.666 -0.426
H13 -2.862 -0.790 -1.342
H14 -6.624 -3.942 -0.765
H15 12.125 7.071 1.726
H16 -1.225 -1.510 0.062
H17 -1.522 -0.764 4.328
H18 -0.584 -1.110 -0.463
H19 1.393 -3.029 -1.187
H20 0.879 -5.534 -3.040
H21 0.555 -4.991 -1.519
H22 0.287 -10.305 -5.226
H23 3.003 -0.567 -5.185

Work:
C1 57
C2 18
C3 55
C4 0
Cl5 18
C6 13
C7 51
C8 -23
N9 31
C10 31
C11 67
H12 10
H13 2
H14 46
H15 101
H16 -1
H17 28
H18 0
H19 17
H20 27
H21 24
H22 44
H23 29

Sum of the work: 646 zJ. Energy above the relaxed shape: 661 zJ

# C=C(C)COCOCC(F)(F)F

Positions:
C1 257.1 54.9 50.4
C2 156.6 109.7 96.2
C3 147.3 160.8 248.3
C4 36.6 107.4 25.9
O5 -89.7 50.1 71.2
C6 -61.4 -85.9 63.4
O7 -55.1 -125.6 -74.1
C8 -186.6 -123.7 -138.9
C9 -168.5 -147.4 -281.8
F10 -291.5 -136.7 -338.6
F11 -134.7 -274.7 -284.8
F12 -70.1 -90.8 -335.3
H13 269.1 31.2 -50.1
H14 349.9 31.9 113.7
H15 123.7 261.1 242.0
H16 240.2 147.4 309.0
H17 75.9 105.5 304.5
H18 12.7 220.6 18.2
H19 42.5 93.4 -78.5
H20 -141.9 -125.5 119.0
H21 33.1 -113.6 104.4
H22 -273.0 -180.8 -84.4
H23 -211.9 -9.0 -129.5

Relaxed positions:
C1 265.3 51.6 60.6
C2 154.3 107.8 109.0
C3 141.4 156.4 250.0
C4 33.2 124.7 21.7
O5 -80.2 53.4 72.8
C6 -66.2 -84.9 63.5
O7 -65.6 -130.6 -69.4
C8 -187.8 -107.8 -134.4
C9 -172.2 -150.6 -278.1
F10 -287.8 -131.6 -343.1
F11 -140.2 -279.4 -289.3
F12 -78.4 -79.9 -341.1
H13 269.9 16.5 -41.6
H14 353.8 40.1 121.5
H15 121.2 263.7 251.9
H16 232.1 137.2 307.0
H17 57.6 107.7 299.8
H18 1.6 228.9 20.0
H19 54.5 92.4 -80.4
H20 -150.8 -126.9 118.1
H21 28.5 -119.1 105.2
H22 -268.5 -167.0 -90.2
H23 -215.8 -2.5 -133.5

Forces:
C1 13.323 -4.793 -0.355
C2 -5.671 1.757 12.082
C3 3.062 -3.885 -2.355
C4 -7.836 10.159 -3.844
O5 4.711 0.135 0.667
C6 -1.844 0.286 -2.313
O7 -2.347 -2.299 0.387
C8 -0.733 7.875 6.078
C9 -3.601 -5.637 4.079
F10 1.825 1.121 -1.289
F11 -0.121 -4.425 -1.785
F12 2.171 5.011 -3.463
H13 -0.272 -1.419 -2.566
H14 -2.021 1.382 -1.593
H15 -1.065 3.344 0.353
H16 -0.582 0.313 -1.675
H17 -1.721 -0.421 0.222
H18 -0.516 -1.906 0.587
H19 1.016 -1.925 -1.772
H20 -1.518 -2.229 0.488
H21 1.060 -0.146 0.453
H22 3.093 0.913 -2.115
H23 -0.412 -3.212 -0.273

Work:
C1 61
C2 82
C3 -2
C4 109
O5 23
C6 4
O7 19
C8 77
C9 23
F10 9
F11 15
F12 28
H13 -1
H14 -4
H15 7
H16 2
H17 15
H18 -5
H19 9
H20 8
H21 -2
H22 19
H23 -9

Sum of the work: 489 zJ. Energy above the relaxed shape: 486 zJ